Calculated conformers (gas phase, atoms numbered as in the SMILES, hydrogens last, from a machine-learned potential, ±0.004 eV)

**CN(C)COc1cccc(C#N)c1**

{"conformer": "1", "shape": "C1-N2-C4-O5 65°; N2-C4-O5-C6 180°; C4-O5-C6-C7 -180°", "delta_e_ev": 0.000}
{"conformer": "2", "shape": "C1-N2-C4-O5 65°; N2-C4-O5-C6 -178°; C4-O5-C6-C7 -1°", "delta_e_ev": 0.011}
{"conformer": "3", "shape": "C1-N2-C4-O5 -171°; N2-C4-O5-C6 74°; C4-O5-C6-C7 171°", "delta_e_ev": 0.045}
{"conformer": "4", "shape": "C1-N2-C4-O5 -65°; N2-C4-O5-C6 -76°; C4-O5-C6-C7 9°", "delta_e_ev": 0.061}
{"conformer": "5", "shape": "C1-N2-C4-O5 60°; N2-C4-O5-C6 97°; C4-O5-C6-C7 -177°", "delta_e_ev": 0.078}

**CN(C)COc1cccc(C(=O)O)c1**

{"conformer": "1", "shape": "C1-N2-C4-O5 -65°; N2-C4-O5-C6 180°; C4-O5-C6-C7 180°; C9-C10-C11-O12 180°; C10-C11-O13-H26 180°", "delta_e_ev": 0.000}
{"conformer": "2", "shape": "C1-N2-C4-O5 -64°; N2-C4-O5-C6 -180°; C4-O5-C6-C7 0°; C9-C10-C11-O12 0°; C10-C11-O13-H26 -180°", "delta_e_ev": 0.028}
{"conformer": "3", "shape": "C1-N2-C4-O5 65°; N2-C4-O5-C6 179°; C4-O5-C6-C7 0°; C9-C10-C11-O12 180°; C10-C11-O13-H26 -180°", "delta_e_ev": 0.029}
{"conformer": "4", "shape": "C1-N2-C4-O5 169°; N2-C4-O5-C6 -74°; C4-O5-C6-C7 -175°; C9-C10-C11-O12 179°; C10-C11-O13-H26 -180°", "delta_e_ev": 0.055}
{"conformer": "5", "shape": "C1-N2-C4-O5 66°; N2-C4-O5-C6 75°; C4-O5-C6-C7 172°; C9-C10-C11-O12 1°; C10-C11-O13-H26 -180°", "delta_e_ev": 0.068}

**CN(C)COc1cccc(C(N)=O)c1**

{"conformer": "1", "shape": "C1-N2-C4-O5 64°; N2-C4-O5-C6 -179°; C4-O5-C6-C7 179°; C9-C10-C11-N12 19°; C10-C11-N12-H26 171°", "delta_e_ev": 0.000}
{"conformer": "2", "shape": "C1-N2-C4-O5 -64°; N2-C4-O5-C6 179°; C4-O5-C6-C7 1°; C9-C10-C11-N12 161°; C10-C11-N12-H26 -171°", "delta_e_ev": 0.032}
{"conformer": "3", "shape": "C1-N2-C4-O5 64°; N2-C4-O5-C6 -180°; C4-O5-C6-C7 -1°; C9-C10-C11-N12 -20°; C10-C11-N12-H26 -22°", "delta_e_ev": 0.033}
{"conformer": "4", "shape": "C1-N2-C4-O5 64°; N2-C4-O5-C6 179°; C4-O5-C6-C7 -179°; C9-C10-C11-N12 -158°; C10-C11-N12-H26 24°", "delta_e_ev": 0.041}

**CN(C)COc1cccc(C=O)c1**

{"conformer": "1", "shape": "C1-N2-C4-O5 -65°; N2-C4-O5-C6 -180°; C4-O5-C6-C7 -179°; C9-C10-C11-O12 180°", "delta_e_ev": 0.000}
{"conformer": "2", "shape": "C1-N2-C4-O5 64°; N2-C4-O5-C6 178°; C4-O5-C6-C7 1°; C9-C10-C11-O12 -1°", "delta_e_ev": 0.036}
{"conformer": "3", "shape": "C1-N2-C4-O5 -64°; N2-C4-O5-C6 180°; C4-O5-C6-C7 0°; C9-C10-C11-O12 -180°", "delta_e_ev": 0.040}
{"conformer": "4", "shape": "C1-N2-C4-O5 -169°; N2-C4-O5-C6 74°; C4-O5-C6-C7 175°; C9-C10-C11-O12 -179°", "delta_e_ev": 0.056}
{"conformer": "5", "shape": "C1-N2-C4-O5 59°; N2-C4-O5-C6 98°; C4-O5-C6-C7 179°; C9-C10-C11-O12 179°", "delta_e_ev": 0.070}

**CN(C)COc1cccc(CO)c1**

{"conformer": "1", "shape": "C1-N2-C4-O5 65°; N2-C4-O5-C6 177°; C4-O5-C6-C7 -177°; C9-C10-C11-O12 -132°; C10-C11-O12-H27 55°", "delta_e_ev": 0.000}
{"conformer": "2", "shape": "C1-N2-C4-O5 64°; N2-C4-O5-C6 180°; C4-O5-C6-C7 1°; C9-C10-C11-O12 148°; C10-C11-O12-H27 -56°", "delta_e_ev": 0.015}
{"conformer": "3", "shape": "C1-N2-C4-O5 64°; N2-C4-O5-C6 -179°; C4-O5-C6-C7 179°; C9-C10-C11-O12 -156°; C10-C11-O12-H27 -173°", "delta_e_ev": 0.044}
{"conformer": "4", "shape": "C1-N2-C4-O5 -64°; N2-C4-O5-C6 -179°; C4-O5-C6-C7 180°; C9-C10-C11-O12 8°; C10-C11-O12-H27 -175°", "delta_e_ev": 0.065}
{"conformer": "5", "shape": "C1-N2-C4-O5 -172°; N2-C4-O5-C6 77°; C4-O5-C6-C7 169°; C9-C10-C11-O12 -48°; C10-C11-O12-H27 -51°", "delta_e_ev": 0.078}

**CN(C)COc1cccc([N+](=O)[O-])c1**

{"conformer": "1", "shape": "C1-N2-C4-O5 -65°; N2-C4-O5-C6 179°; C4-O5-C6-C7 -179°; C9-C10-N11-O12 180°", "delta_e_ev": 0.000}
{"conformer": "2", "shape": "C1-N2-C4-O5 65°; N2-C4-O5-C6 180°; C4-O5-C6-C7 0°; C9-C10-N11-O12 -180°", "delta_e_ev": 0.022}
{"conformer": "3", "shape": "C1-N2-C4-O5 -67°; N2-C4-O5-C6 -74°; C4-O5-C6-C7 -173°; C9-C10-N11-O12 -1°", "delta_e_ev": 0.045}
{"conformer": "4", "shape": "C1-N2-C4-O5 -65°; N2-C4-O5-C6 -75°; C4-O5-C6-C7 9°; C9-C10-N11-O12 0°", "delta_e_ev": 0.073}